## Heats of reaction, calculated (isolated molecules, 298.15 K, machine-learned potential, ±0.03 eV)

reaction                                                                                      heat of reaction (eV)  ΔG (eV)  log10 K
NCc1nc(C(=O)O)c([N+](=O)[O-])s1 + water, O -> NCc1nc(C(=O)O)cs1 + nitric acid, O[N+](=O)[O-]  0.643                  0.608    -10.3
Cc1csc(CN)n1 + formic acid, O=CO -> NCc1nc(C(=O)O)cs1 + methane, C                            -0.374                 -0.255   4.3
methylamine, CN + Cc1nc(C(=O)O)cs1 -> NCc1nc(C(=O)O)cs1 + methane, C                          -0.206                 -0.099   1.7
NCc1nccs1 + carbon dioxide, O=C=O -> NCc1nc(C(=O)O)cs1                                        0.148                  0.630    -10.7
N#CC(O)c1csc(CN)n1 -> NCc1nc(C=O)cs1 + hydrogen cyanide, C#N                                  0.462                  -0.022   0.4
NCc1nc(C=O)c([N+](=O)[O-])s1 + water, O -> NCc1nc(C=O)cs1 + nitric acid, O[N+](=O)[O-]        0.781                  0.738    -12.5
formaldehyde, C=O + Cc1csc(CN)n1 -> NCc1nc(C=O)cs1 + methane, C                               -0.447                 -0.384   6.5
methylamine, CN + Cc1nc(C=O)cs1 -> NCc1nc(C=O)cs1 + methane, C                                -0.163                 -0.068   1.2